Calculated effects of one substituent (gas phase, 298.15 K, machine-learned potential, ±0.02 eV)

**Bond dissociation enthalpy**

| substituent | molecule | product | bond dissociation enthalpy (eV) |
| --- | --- | --- | --- |
| hydroxymethyl | CC(C)(C)c1cccc2cc(CO)[nH]c12 | CC(C)(C)c1[c]ccc2cc(CO)[nH]c12 + [H] | 4.822 |
| methyl | Cc1cc2cccc(C(C)(C)C)c2[nH]1 | Cc1cc2cc[c]c(C(C)(C)C)c2[nH]1 + [H] | 4.822 |
| dimethylamino | CN(C)c1cc2cccc(C(C)(C)C)c2[nH]1 | CN(C)c1cc2cc[c]c(C(C)(C)C)c2[nH]1 + [H] | 4.823 |
| chloro | CC(C)(C)c1cccc2cc(Cl)[nH]c12 | CC(C)(C)c1[c]ccc2cc(Cl)[nH]c12 + [H] | 4.828 |
| cyano | CC(C)(C)c1cccc2cc(C#N)[nH]c12 | CC(C)(C)c1[c]ccc2cc(C#N)[nH]c12 + [H] | 4.829 |

| substituent | molecule | product | bond dissociation enthalpy (eV) |
| --- | --- | --- | --- |
| acetamido | CC(=O)NC=C=CCl | CC(=O)NC=C=[C]Cl + [H] | 3.865 |
| acetoxy | CC(=O)OC=C=CCl | CC(=O)OC=C=[C]Cl + [H] | 4.016 |
| phenoxy | ClC=C=COc1ccccc1 | Cl[C]=C=COc1ccccc1 + [H] | 4.066 |
| methyl | CC=C=CCl | CC=C=[C]Cl + [H] | 4.093 |
| ethyl | CCC=C=CCl | CCC=C=[C]Cl + [H] | 4.113 |

**Deprotonation enthalpy**

| substituent | molecule | product | deprotonation enthalpy (eV) |
| --- | --- | --- | --- |
| phenoxy | c1ccc(OC2CN2)cc1 | c1ccc(OC2C[N-]2)cc1 | 16.067 |
| methylthio | CSC1CN1 | CSC1C[N-]1 | 16.221 |
| 2-hydroxyethyl | OCCC1CN1 | OCCC1C[N-]1 | 16.228 |
| methoxycarbonyl | COC(=O)C1CN1 | COC(=O)C1C[N-]1 | 16.462 |
| allyl | C=CCC1CN1 | C=CCC1C[N-]1 | 16.709 |